# Deprotonation enthalpies of CSC1COC(C=O)C1, computed (isolated molecules, 298.15 K, machine-learned potential, ±0.5 kcal/mol)

ion formed,atom,deprotonation enthalpy (kcal/mol)
CSC1CO[C-](C=O)C1,C,363.3